Tautomeric equilibria, calculated (isolated molecules, 298.15 K, ±2 kJ/mol)

{"tautomer_a": "CC=C1Nc2ccc(C(=O)O)cc2N1", "tautomer_b": "CCc1nc2ccc(C(=O)O)cc2[nH]1", "delta_h_a_to_b_kj_per_mol": -83, "delta_g_a_to_b_kj_per_mol": -79, "b_at_equilibrium": ">99"}
{"tautomer_a": "CCC1=NC2=CC(C(=O)O)C=CC2=N1", "tautomer_b": "CCc1nc2ccc(C(=O)O)cc2[nH]1", "delta_h_a_to_b_kj_per_mol": -153, "delta_g_a_to_b_kj_per_mol": -152, "b_at_equilibrium": ">99"}
{"tautomer_a": "CC=c1nc2c([nH]1)=CC(C(=O)O)C=C2", "tautomer_b": "CCc1nc2ccc(C(=O)O)cc2[nH]1", "delta_h_a_to_b_kj_per_mol": -174, "delta_g_a_to_b_kj_per_mol": -168, "b_at_equilibrium": ">99"}
{"tautomer_a": "CCc1nc2cc(C(=O)O)ccc2[nH]1", "tautomer_b": "CCc1nc2ccc(C(=O)O)cc2[nH]1", "delta_h_a_to_b_kj_per_mol": -1, "delta_g_a_to_b_kj_per_mol": -1, "b_at_equilibrium": 56}
{"tautomer_a": "C=C(O)OCOCC=N", "tautomer_b": "CC(=O)OCOC=CN", "delta_h_a_to_b_kj_per_mol": -102, "delta_g_a_to_b_kj_per_mol": -108, "b_at_equilibrium": ">99"}
{"tautomer_a": "C=C(O)OCOC=CN", "tautomer_b": "CC(=O)OCOC=CN", "delta_h_a_to_b_kj_per_mol": -105, "delta_g_a_to_b_kj_per_mol": -107, "b_at_equilibrium": ">99"}
{"tautomer_a": "CC(=O)OCOCC=N", "tautomer_b": "CC(=O)OCOC=CN", "delta_h_a_to_b_kj_per_mol": -11, "delta_g_a_to_b_kj_per_mol": -8, "b_at_equilibrium": 96}
{"tautomer_a": "CN(C)C1CCCC1=C(O)N=[N+]=[N-]", "tautomer_b": "CN(C)C1CCCC1C(=O)N=[N+]=[N-]", "delta_h_a_to_b_kj_per_mol": -49, "delta_g_a_to_b_kj_per_mol": -50, "b_at_equilibrium": ">99"}
{"tautomer_a": "C#CC1COC(=CO)C1", "tautomer_b": "C#CC1COC(C=O)C1", "delta_h_a_to_b_kj_per_mol": -16, "delta_g_a_to_b_kj_per_mol": -18, "b_at_equilibrium": ">99"}